Calculated forces (eV/Å, ±0.009) and positions (Å), distorted molecules. Atoms in the order of the SMILES, hydrogens last

C=CC[C@H]1O[C@H]1C:

Energy above the relaxed shape: 4.762 eV

atom Fx Fy Fz x y z
C1 -5.065 -9.124 3.527 -0.550 0.544 -2.828
C2 5.516 9.832 -4.944 -0.685 0.087 -1.481
C3 3.651 -11.401 -3.846 0.004 1.042 -0.467
C4 -5.211 4.230 0.475 1.104 0.071 0.335
O5 -0.047 -1.028 -1.047 1.437 0.534 1.655
C6 -2.033 1.900 3.329 0.701 -0.751 1.397
C7 -2.585 3.225 -9.881 -0.600 -0.917 2.175
H8 4.237 5.133 -1.850 0.072 1.197 -3.122
H9 0.391 1.825 1.357 -0.904 -0.230 -3.630
H10 -4.251 -5.742 1.848 -1.257 -0.650 -1.349
H11 -6.588 3.414 8.152 -0.503 1.256 0.246
H12 3.131 4.791 -2.945 0.539 1.722 -0.870
H13 4.020 -1.472 -2.709 1.782 -0.214 -0.310
H14 2.940 -3.150 0.409 1.272 -1.508 1.694
H15 0.384 -0.393 1.471 -1.167 -1.661 1.564
H16 1.235 -1.588 1.739 -1.255 0.008 1.740
H17 0.275 -0.455 4.913 -0.586 -0.911 3.150

Bond to hydrogen, length, relaxed length, force on H away from its neighbour:
C1–H8 0.949 1.082 6.885
C1–H9 1.169 1.080 -2.257
C2–H10 0.942 1.086 7.331
C3–H11 0.901 1.090 10.973
C3–H12 0.954 1.091 6.412
C4–H13 0.978 1.086 5.001
C6–H14 0.994 1.086 4.212
C7–H15 1.117 1.090 -0.738
C7–H16 1.214 1.087 -2.499
C7–H17 0.975 1.089 4.914

CCC/C(O)=C\[C@H]1CO1:

Energy above the relaxed shape: 0.439 eV

atom Fx Fy Fz x y z
C1 -1.854 -2.002 2.080 -1.053 -1.935 0.443
C2 2.496 1.236 -1.817 -0.358 -1.488 1.709
C3 0.036 -0.228 1.755 0.093 -0.004 1.526
C4 1.613 -1.370 3.593 1.082 0.171 0.442
O5 -1.206 0.347 -0.862 2.339 -0.311 0.884
C6 1.560 1.380 -4.022 0.900 0.744 -0.692
C7 -1.471 -0.269 1.213 -0.329 1.301 -1.218
C8 -0.175 0.633 -0.598 -0.390 2.206 -2.338
O9 -0.034 0.146 -0.349 -0.747 0.827 -2.501
H10 0.108 0.029 -0.214 -1.978 -1.368 0.316
H11 0.216 1.010 -0.611 -1.371 -3.004 0.643
H12 0.887 0.192 -1.038 -0.480 -1.914 -0.434
H13 -1.056 -0.296 1.246 -0.967 -1.528 2.555
H14 -0.684 0.125 -0.012 0.574 -2.066 1.888
H15 -0.307 -0.346 -0.984 0.550 0.363 2.491
H16 -0.132 0.080 -0.164 -0.785 0.611 1.367
H17 0.041 -0.024 0.105 2.937 -0.248 0.132
H18 -0.834 -0.175 0.932 1.757 0.825 -1.427
H19 0.331 -0.011 -0.243 -1.167 1.357 -0.511
H20 0.342 -0.481 0.149 -1.204 2.938 -2.445
H21 0.119 0.025 -0.157 0.539 2.488 -2.808

Bond to hydrogen, length, relaxed length, force on H away from its neighbour:
C1–H10 1.092 1.091 -0.052
C1–H11 1.133 1.088 -1.121
C1–H12 1.048 1.090 1.358
C2–H13 1.043 1.091 1.638
C2–H14 1.111 1.091 -0.641
C3–H15 1.129 1.092 -1.078
C3–H16 1.084 1.089 0.176
O5–H17 0.963 0.961 -0.058
C6–H18 1.132 1.086 -1.249
C7–H19 1.098 1.081 -0.410
C8–H20 1.100 1.082 -0.588
C8–H21 1.079 1.083 0.177

CC(C)/N=C\C=C\CN:

Energy above the relaxed shape: 3.457 eV

atom Fx Fy Fz x y z
C1 -2.166 -2.444 0.466 1.789 -0.011 -2.865
C2 0.269 4.793 -0.548 1.086 0.287 -1.570
C3 6.088 -1.906 -5.814 0.848 1.925 -1.344
N4 3.072 -1.516 3.477 1.787 -0.126 -0.496
C5 -0.511 0.338 2.113 1.260 -0.473 0.607
C6 0.399 0.830 -5.651 -0.160 -0.451 1.054
C7 0.293 -1.752 3.451 -0.629 -0.894 2.160
C8 -1.252 -6.164 -8.465 -2.028 -0.883 2.634
N9 -0.842 -6.336 -0.619 -3.087 -0.378 1.738
H10 1.319 -0.821 0.317 1.097 0.369 -3.671
H11 -0.788 1.891 -0.895 2.003 -1.161 -2.801
H12 1.424 1.181 -0.384 2.748 0.391 -2.806
H13 -3.720 -1.547 -0.914 0.151 -0.050 -1.434
H14 -3.101 -1.130 0.933 1.978 2.431 -1.404
H15 -2.187 0.997 3.541 0.196 2.168 -0.640
H16 -0.205 0.252 0.133 0.437 2.212 -2.318
H17 0.693 -0.176 -0.943 1.842 -0.681 1.524
H18 0.013 0.295 0.839 -0.848 -0.226 0.216
H19 -0.417 0.341 -0.249 0.104 -1.290 2.894
H20 0.683 -0.565 -0.267 -2.435 -1.814 3.026
H21 -0.365 6.942 9.160 -2.082 -0.346 3.352
H22 1.289 5.334 -1.726 -2.831 0.464 1.477
H23 0.012 1.164 2.044 -3.107 -0.956 0.825

Bond to hydrogen, length, relaxed length, force on H away from its neighbour:
C1–H10 1.128 1.090 -1.312
C1–H11 1.171 1.088 -2.049
C1–H12 1.042 1.090 1.745
C2–H13 1.003 1.095 3.863
C3–H14 1.240 1.091 -3.333
C3–H15 0.990 1.090 4.204
C3–H16 1.095 1.090 0.025
C5–H17 1.106 1.090 -0.384
C6–H18 1.107 1.082 -0.583
C7–H19 1.110 1.088 -0.562
C8–H20 1.089 1.093 0.132
C8–H21 0.898 1.092 11.494
N9–H22 0.918 1.011 5.743
N9–H23 1.081 1.011 -2.349

C=C/C=C(/C(=O)O)C(=O)C#N:

Energy above the relaxed shape: 0.260 eV

atom Fx Fy Fz x y z
C1 0.047 -0.318 0.068 -2.221 -0.856 -1.706
C2 -0.171 -1.099 -0.691 -1.162 -0.879 -0.880
C3 -0.234 -0.536 0.563 -0.518 0.334 -0.468
C4 -0.892 0.756 -0.905 0.516 0.552 0.397
C5 1.680 -0.464 0.788 0.782 2.029 0.574
O6 -1.110 0.695 -0.706 0.165 2.882 0.033
O7 0.451 -0.745 0.721 1.834 2.348 1.327
C8 1.596 -0.509 1.273 1.323 -0.442 1.034
O9 -1.066 0.108 -0.862 2.269 -0.214 1.813
C10 0.365 3.521 0.154 1.073 -1.869 0.823
N11 -0.569 -3.594 -0.202 0.869 -2.978 0.795
H12 -0.606 1.267 -0.487 -2.587 0.073 -2.017
H13 0.425 0.025 0.380 -2.753 -1.720 -2.102
H14 0.437 0.072 0.501 -0.827 -1.873 -0.647
H15 0.026 0.151 -0.116 -0.982 1.241 -0.828
H16 -0.378 0.671 -0.477 2.227 1.531 1.740

Bond to hydrogen, length, relaxed length, force on H away from its neighbour:
C1–H12 1.046 1.082 1.482
C1–H13 1.089 1.080 -0.366
C2–H14 1.074 1.077 0.178
C3–H15 1.081 1.085 0.154
O7–H16 0.996 0.975 -0.897

Nc1ccc(CC(=S)OCCF)cc1:

Energy above the relaxed shape: 0.145 eV

atom Fx Fy Fz x y z
N1 0.008 0.010 0.021 1.864 3.629 -1.427
C2 -0.018 -0.008 -0.038 0.888 2.728 -0.995
C3 0.044 0.014 0.040 0.888 2.251 0.316
C4 0.006 0.003 0.022 -0.048 1.312 0.725
C5 -0.024 -0.035 0.024 -1.008 0.824 -0.157
C6 0.026 0.005 -0.009 -2.004 -0.226 0.273
C7 -0.030 0.013 -0.023 -1.473 -1.606 -0.018
S8 0.004 0.011 0.003 -1.984 -2.561 -1.237
O9 0.015 -0.026 0.000 -0.502 -1.904 0.841
C10 -0.033 0.078 0.035 0.179 -3.149 0.686
C11 -1.975 2.821 0.459 1.255 -3.200 1.728
F12 -0.061 0.010 0.096 0.697 -3.309 2.990
C13 -0.007 0.012 -0.026 -1.001 1.296 -1.467
C14 0.015 0.002 0.010 -0.070 2.236 -1.885
H15 -0.008 -0.009 -0.018 2.250 4.200 -0.693
H16 0.000 -0.001 0.003 1.588 4.189 -2.217
H17 -0.026 -0.010 -0.017 1.628 2.619 1.017
H18 -0.002 0.006 -0.011 -0.030 0.953 1.746
H19 -0.015 0.001 -0.003 -2.944 -0.104 -0.256
H20 -0.001 -0.001 0.005 -2.185 -0.151 1.346
H21 0.000 0.000 0.000 -0.530 -3.968 0.804
H22 0.001 -0.003 -0.021 0.612 -3.205 -0.313
H23 -0.048 0.049 -0.007 1.861 -2.295 1.707
H24 2.124 -2.945 -0.540 1.835 -4.004 1.576
H25 0.002 0.000 0.001 -1.734 0.923 -2.171
H26 0.000 0.004 -0.006 -0.081 2.590 -2.908

Bond to hydrogen, length, relaxed length, force on H away from its neighbour:
N1–H15 1.007 1.007 -0.021
N1–H16 1.007 1.007 -0.003
C3–H17 1.084 1.084 -0.032
C4–H18 1.082 1.082 -0.012
C6–H19 1.086 1.086 0.015
C6–H20 1.091 1.091 0.005
C10–H21 1.090 1.090 0.000
C10–H22 1.090 1.090 0.020
C11–H23 1.089 1.089 0.014
C11–H24 1.003 1.090 3.671
C13–H25 1.083 1.083 -0.002
C14–H26 1.083 1.083 0.007

CC#C[C@H]1C[C@H]1Br:

Energy above the relaxed shape: 2.239 eV

atom Fx Fy Fz x y z
C1 -0.058 0.004 -0.055 -1.174 2.688 0.501
C2 -0.011 0.034 -0.033 -0.373 1.489 0.281
C3 0.233 0.573 0.899 0.284 0.495 0.092
C4 0.283 3.387 2.088 1.058 -0.692 -0.144
C5 -0.963 -0.475 4.746 0.614 -2.010 0.465
C6 5.040 -5.551 -9.513 0.313 -1.656 -0.814
Br7 -1.889 0.431 -0.343 -1.181 -1.653 -1.839
H8 0.000 -0.010 0.004 -0.595 3.583 0.281
H9 0.007 0.000 0.005 -1.511 2.746 1.535
H10 0.002 0.022 0.011 -2.051 2.683 -0.144
H11 -0.147 -0.206 -0.554 2.125 -0.537 -0.230
H12 -0.145 -0.281 -0.522 1.369 -2.684 0.838
H13 0.248 0.245 1.053 -0.311 -1.980 1.021
H14 -2.599 1.828 2.213 1.221 -2.318 -1.650

Bond to hydrogen, length, relaxed length, force on H away from its neighbour:
C1–H8 1.088 1.088 -0.009
C1–H9 1.089 1.089 0.003
C1–H10 1.089 1.089 -0.008
C4–H11 1.082 1.082 -0.130
C5–H12 1.079 1.079 -0.106
C5–H13 1.080 1.080 0.337
C6–H14 1.401 1.078 -3.870